## Calculated electron affinities of radicals (isolated molecules, 298.15 K, ±2 kJ/mol)

radical,anion,electron affinity (kJ/mol)
[C]#CCC(=O)C(C)=O,[C-]#CCC(=O)C(C)=O,337
C#C[CH]C(=O)C(C)=O,C#C[CH-]C(=O)C(C)=O,245
C#CCC(=O)C([CH2])=O,C#CCC(=O)C([CH2-])=O,245
[C]#CCC(=O)CC(=O)O,[C-]#CCC(=O)CC(=O)O,354
C#C[CH]C(=O)CC(=O)O,C#C[CH-]C(=O)CC(=O)O,298
C#CCC(=O)[CH]C(=O)O,C#CCC(=O)[CH-]C(=O)O,327
C#CCC(=O)CC([O])=O,C#CCC(=O)CC(=O)[O-],384
[C]#CCC(=O)CC(C)=O,[C-]#CCC(=O)CC(C)=O,342
C#C[CH]C(=O)CC(C)=O,C#C[CH-]C(=O)CC(C)=O,236
C#CCC(=O)[CH]C(C)=O,C#CCC(=O)[CH-]C(C)=O,288
C#CCC(=O)CC([CH2])=O,C#CCC(=O)CC([CH2-])=O,232
[C]#CCC(=O)CC1CC1,[C-]#CCC(=O)CC1CC1,323
C#C[CH]C(=O)CC1CC1,C#C[CH-]C(=O)CC1CC1,208
C#CCC(=O)[CH]C1CC1,C#CCC(=O)[CH-]C1CC1,175
[C]#CCC(=O)CCN,[C-]#CCC(=O)CCN,321
C#C[CH]C(=O)CCN,C#C[CH-]C(=O)CCN,214
C#CCC(=O)[CH]CN,C#CCC(=O)[CH-]CN,203
C#CCC(=O)CC[NH],C#CCC(=O)CC[NH-],131
[C]#CCC(=O)CSC,[C-]#CCC(=O)CSC,329
C#C[CH]C(=O)CSC,C#C[CH-]C(=O)CSC,220
C#CCC(=O)[CH]SC,C#CCC(=O)[CH-]SC,191
[C]#CCC(=O)OC(C)=O,[C-]#CCC(=O)OC(C)=O,347
C#C[CH]C(=O)OC(C)=O,C#C[CH-]C(=O)OC(C)=O,258
C#CCC(=O)OC([CH2])=O,C#CCC(=O)OC([CH2-])=O,260
[C]#CCCC(=O)C(C)C,[C-]#CCCC(=O)C(C)C,306
C#CC[CH]C(=O)C(C)C,C#CC[CH-]C(=O)C(C)C,195
C#CCCC(=O)[C](C)C,C#CCCC(=O)[C-](C)C,156